**Computed bond strengths (gas phase, 298.15 K, from a machine-learned potential, ±0.02 eV)**

CC(=O)OCC(=O)OCC(C)(C)C:

bond: radicals formed, bond dissociation enthalpy (eV)
- C-C: [CH3] (methyl radical) + CC(C)(C)COC(=O)CO[C]=O, 4.180
- C-O: C[C]=O (acetyl radical) + CC(C)(C)COC(=O)C[O], 4.418
- C-O: CC([O])=O + [CH2]C(=O)OCC(C)(C)C, 3.615
- C-C: [CH2]OC(C)=O + CC(C)(C)CO[C]=O, 3.946
- C-O: CC(=O)OC[C]=O + CC(C)(C)C[O], 4.343
- C-O: CC(=O)OCC([O])=O + [CH2]C(C)(C)C, 4.043
- C-C: [CH2]OC(=O)COC(C)=O + C[C](C)C (tert-butyl radical), 3.838
- C-C: C[C](C)COC(=O)COC(C)=O + [CH3] (methyl radical), 3.837
- C-H: [CH2]C(=O)OCC(=O)OCC(C)(C)C + [H] (hydrogen atom), 4.297
- C-H: CC(=O)O[CH]C(=O)OCC(C)(C)C + [H] (hydrogen atom), 4.055
- C-H: CC(=O)OCC(=O)O[CH]C(C)(C)C + [H] (hydrogen atom), 4.313
- C-H: [CH2]C(C)(C)COC(=O)COC(C)=O + [H] (hydrogen atom), 4.452

CC(=O)OCC(=O)OCC=O:

- C-C: [CH3] (methyl radical) + O=[C]OCC(=O)OCC=O, 4.184
- C-O: C[C]=O (acetyl radical) + [O]CC(=O)OCC=O, 4.421
- C-O: CC([O])=O + [CH2]C(=O)OCC=O, 3.602
- C-C: [CH2]OC(C)=O + O=[C]OCC=O, 4.023
- C-O: CC(=O)OC[C]=O + [O]CC=O, 4.348
- C-O: CC(=O)OCC([O])=O + [CH2]C=O, 3.562
- C-C: [CH2]OC(=O)COC(C)=O + [CH]=O (formyl radical), 3.532
- C-H: [CH2]C(=O)OCC(=O)OCC=O + [H] (hydrogen atom), 4.283
- C-H: CC(=O)O[CH]C(=O)OCC=O + [H] (hydrogen atom), 4.047
- C-H: CC(=O)OCC(=O)O[CH]C=O + [H] (hydrogen atom), 3.891
- C-H: CC(=O)OCC(=O)OC[C]=O + [H] (hydrogen atom), 3.893

CC(=O)OCC(=O)OCCCO:

- C-C: [CH3] (methyl radical) + O=[C]OCC(=O)OCCCO, 4.188
- C-O: C[C]=O (acetyl radical) + [O]CC(=O)OCCCO, 4.423
- C-O: CC([O])=O + [CH2]C(=O)OCCCO, 3.592
- C-C: [CH2]OC(C)=O + O=[C]OCCCO, 3.979
- C-O: CC(=O)OC[C]=O + [O]CCCO, 4.445
- C-O: CC(=O)OCC([O])=O + [CH2]CCO, 4.111
- C-C: [CH2]OC(=O)COC(C)=O + [CH2]CO, 4.041
- C-C: [CH2]COC(=O)COC(C)=O + [CH2]O, 3.917
- C-O: [CH2]CCOC(=O)COC(C)=O + [OH] (hydroxyl radical), 4.214
- C-H: [CH2]C(=O)OCC(=O)OCCCO + [H] (hydrogen atom), 4.353
- C-H: CC(=O)O[CH]C(=O)OCCCO + [H] (hydrogen atom), 4.153
- C-H: CC(=O)OCC(=O)O[CH]CCO + [H] (hydrogen atom), 4.384
- C-H: CC(=O)OCC(=O)OC[CH]CO + [H] (hydrogen atom), 4.336
- C-H: CC(=O)OCC(=O)OCC[CH]O + [H] (hydrogen atom), 4.216
- O-H: CC(=O)OCC(=O)OCCC[O] + [H] (hydrogen atom), 4.630

CC(=O)OCC(=O)OCCO:

- C-C: [CH3] (methyl radical) + O=[C]OCC(=O)OCCO, 4.223
- C-O: C[C]=O (acetyl radical) + [O]CC(=O)OCCO, 4.480
- C-O: CC([O])=O + [CH2]C(=O)OCCO, 3.669
- C-C: [CH2]OC(C)=O + O=[C]OCCO, 4.024
- C-O: CC(=O)OC[C]=O + [O]CCO, 4.417
- C-O: CC(=O)OCC([O])=O + [CH2]CO, 4.083
- C-C: [CH2]OC(=O)COC(C)=O + [CH2]O, 3.880
- C-O: [CH2]COC(=O)COC(C)=O + [OH] (hydroxyl radical), 4.220
- C-H: [CH2]C(=O)OCC(=O)OCCO + [H] (hydrogen atom), 4.283
- C-H: CC(=O)O[CH]C(=O)OCCO + [H] (hydrogen atom), 4.101
- C-H: CC(=O)OCC(=O)O[CH]CO + [H] (hydrogen atom), 4.439
- C-H: CC(=O)OCC(=O)OC[CH]O + [H] (hydrogen atom), 4.058
- O-H: CC(=O)OCC(=O)OCC[O] + [H] (hydrogen atom), 4.700